# Conformers, computed (isolated molecules, atoms numbered as in the SMILES, hydrogens last, from a machine-learned potential, ±0.4 kJ/mol)

## O=[N+]([O-])[C@H]1NCO[C@H]2CCCCC[C@]21NS(=O)(=O)[C@H]1CCCNC1

| conformer | shape | energy above the lowest (kJ/mol) |
| --- | --- | --- |
| 1 | O1-N2-C4-N5 147°; C13-C14-N15-S16 -164°; C14-N15-S16-O17 91°; N15-S16-C19-C20 64°; N2 on C4 equatorial; C9 on C8 equatorial; C13 on C14 axial; N15 on C14 equatorial; S16 on C19 equatorial | 0.0 |
| 2 | O1-N2-C4-N5 160°; C13-C14-N15-S16 170°; C14-N15-S16-O17 11°; N15-S16-C19-C20 170°; N2 on C4 equatorial; C9 on C8 equatorial; C13 on C14 axial; N15 on C14 equatorial; S16 on C19 equatorial | 0.7 |
| 3 | O1-N2-C4-N5 -163°; C13-C14-N15-S16 64°; C14-N15-S16-O17 4°; N15-S16-C19-C20 57° | 4.2 |
| 4 | O1-N2-C4-N5 -140°; C13-C14-N15-S16 170°; C14-N15-S16-O17 11°; N15-S16-C19-C20 179°; N2 on C4 equatorial; C9 on C8 equatorial; C13 on C14 axial; N15 on C14 equatorial; S16 on C19 equatorial | 7.7 |
| 5 | O1-N2-C4-N5 -132°; C13-C14-N15-S16 -173°; C14-N15-S16-O17 -13°; N15-S16-C19-C20 -52°; N2 on C4 equatorial; C9 on C8 equatorial; C13 on C14 axial; N15 on C14 equatorial; S16 on C19 equatorial | 15.6 |

## O=[N+]([O-])[C@H]1NCO[C@H]2CCCCC[C@]21NS(=O)(=O)[C@@H]1CCCNC1

| conformer | shape | energy above the lowest (kJ/mol) |
| --- | --- | --- |
| 1 | O1-N2-C4-N5 -177°; C13-C14-N15-S16 -150°; C14-N15-S16-O17 -176°; N15-S16-C19-C20 -66°; hydrogen bond N15-H···O1 2.25 Å | 0.0 |
| 2 | O1-N2-C4-N5 39°; C13-C14-N15-S16 173°; C14-N15-S16-O17 63°; N15-S16-C19-C20 -167°; hydrogen bond N15-H···O3 2.13 Å | 4.6 |
| 3 | O1-N2-C4-N5 143°; C13-C14-N15-S16 177°; C14-N15-S16-O17 -35°; N15-S16-C19-C20 -178°; hydrogen bond N5-H···O17 2.02 Å | 6.3 |
| 4 | O1-N2-C4-N5 176°; C13-C14-N15-S16 -164°; C14-N15-S16-O17 94°; N15-S16-C19-C20 69° | 15.0 |
| 5 | O1-N2-C4-N5 1°; C13-C14-N15-S16 -166°; C14-N15-S16-O17 91°; N15-S16-C19-C20 -171° | 16.6 |

## O=[N+]([O-])[C@H]1NCS[C@H]2CSCC[C@]21/N=N/c1ccc2ccsc2n1

| conformer | shape | energy above the lowest (kJ/mol) |
| --- | --- | --- |
| 1 | O1-N2-C4-N5 -45°; C12-C13-N14-N15 118°; N14-N15-C16-C17 7° | 0.0 |
| 2 | O1-N2-C4-N5 -47°; C12-C13-N14-N15 -66°; N14-N15-C16-C17 155° | 11.4 |
| 3 | O1-N2-C4-N5 -42°; C12-C13-N14-N15 -158°; N14-N15-C16-C17 1° | 13.3 |
| 4 | O1-N2-C4-N5 138°; C12-C13-N14-N15 -164°; N14-N15-C16-C17 146° | 25.8 |

## O=[N+]([O-])[C@H]1NCS[C@H]2CSCC[C@@]21/N=N/c1ccc2ccsc2n1

| conformer | shape | energy above the lowest (kJ/mol) |
| --- | --- | --- |
| 1 | O1-N2-C4-N5 0°; C12-C13-N14-N15 39°; N14-N15-C16-C17 22° | 0.0 |
| 2 | O1-N2-C4-N5 138°; C12-C13-N14-N15 37°; N14-N15-C16-C17 169° | 0.6 |
| 3 | O1-N2-C4-N5 -22°; C12-C13-N14-N15 -15°; N14-N15-C16-C17 23° | 0.8 |
| 4 | O1-N2-C4-N5 138°; C12-C13-N14-N15 36°; N14-N15-C16-C17 157° | 0.9 |
| 5 | O1-N2-C4-N5 135°; C12-C13-N14-N15 -151°; N14-N15-C16-C17 -141°; hydrogen bond N5-H···N15 2.20 Å | 10.5 |

## O=[N+]([O-])[C@H]1O[C@@H](Cl)CC[C@H]1F

| conformer | shape | energy above the lowest (kJ/mol) |
| --- | --- | --- |
| 1 | O1-N2-C4-O5 -6°; N2 on C4 equatorial; Cl7 on C6 equatorial; F11 on C10 axial | 0.0 |
| 2 | O1-N2-C4-O5 -116°; N2 on C4 axial; Cl7 on C6 axial; F11 on C10 equatorial | 1.2 |
| 3 | O1-N2-C4-O5 -40° | 14.6 |
| 4 | O1-N2-C4-O5 -15° | 14.9 |

## O=[N+]([O-])[C@H]1O[C@H](Cl)O[C@]1(Cl)/C=N/[C@@H]1Cc2nncnc21

| conformer | shape | energy above the lowest (kJ/mol) |
| --- | --- | --- |
| 1 | O1-N2-C4-O5 149°; O8-C9-C11-N12 -131°; C11-N12-C13-C14 125° | 0.0 |
| 2 | O1-N2-C4-O5 149°; O8-C9-C11-N12 -126°; C11-N12-C13-C14 -130° | 2.4 |
| 3 | O1-N2-C4-O5 149°; O8-C9-C11-N12 -130°; C11-N12-C13-C14 -138° | 2.5 |